Computed positions (Å), relaxed molecules. Atoms in the order of the SMILES, hydrogens last

COC[C@H]1C(=O)NC(=O)[C@H]1C

atom x y z
C1 1.58 0.40 -2.25
O2 0.78 -0.03 -1.18
C3 -0.35 0.80 -1.01
C4 -1.20 0.21 0.10
C5 -1.54 -1.22 -0.28
O6 -2.23 -1.58 -1.20
N7 -0.87 -2.06 0.59
C8 -0.12 -1.40 1.54
O9 0.64 -1.92 2.31
C10 -0.49 0.08 1.47
C11 0.67 1.00 1.77
H12 1.03 0.36 -3.19
H13 2.43 -0.28 -2.31
H14 1.94 1.42 -2.09
H15 -0.94 0.83 -1.93
H16 -0.04 1.82 -0.76
H17 -2.12 0.78 0.17
H18 -0.84 -3.06 0.46
H19 -1.25 0.20 2.25
H20 1.45 0.89 1.01
H21 1.10 0.74 2.73
H22 0.35 2.04 1.80

OB(O)C1=CCC[C@H]1C1CCC1

atom x y z
O1 -0.20 3.39 -1.66
B2 -0.67 2.19 -1.21
O3 -1.99 2.13 -0.85
C4 0.30 0.98 -1.15
C5 1.59 1.06 -1.50
C6 2.32 -0.25 -1.35
C7 1.16 -1.25 -1.21
C8 -0.02 -0.43 -0.66
C9 -0.09 -0.49 0.86
C10 -0.33 -1.86 1.54
C11 -1.15 -1.12 2.62
C12 -1.34 0.03 1.60
H13 -0.89 4.06 -1.65
H14 -2.25 1.27 -0.52
H15 2.07 1.97 -1.82
H16 2.97 -0.47 -2.20
H17 2.96 -0.23 -0.46
H18 0.91 -1.63 -2.20
H19 1.41 -2.10 -0.58
H20 -0.97 -0.80 -1.06
H21 0.80 -0.02 1.28
H22 0.54 -2.43 1.86
H23 -0.97 -2.49 0.92
H24 -0.53 -0.80 3.45
H25 -2.04 -1.61 3.01
H26 -1.35 1.06 1.96
H27 -2.24 -0.15 1.01